Proton affinities (computed, gas phase, 298.15 K, machine-learned potential, ±2 kJ/mol):

**O=[N+]([O-])c1ccc(COB(O)O)cc1**

ion formed: atom; proton affinity (kJ/mol)
O=[N+]([O-])c1ccc(C[OH+]B(O)O)cc1: O; 779
O=[N+]([O-])c1ccc(COB(O)[OH2+])cc1: O; 756

**COC(N)C(=O)OCN(C)C**

COC(N)C(=O)OC[NH+](C)C: N; 945

**CC(=O)Nc1cc(O)nc(C(C)C)n1**

CC(=O)Nc1cc(O)nc(C(C)C)[nH+]1: N; 961
CC(=O)Nc1cc(O)[nH+]c(C(C)C)n1: N; 939
CC(=O)Nc1cc([OH2+])nc(C(C)C)n1: O; 741

**Cc1ccc2ccc(Br)cc2n1**

Cc1ccc2ccc(Br)cc2[nH+]1: N; 955

**O=C(O)CCC1CC1**

OC(=[OH+])CCC1CC1: O; 838